# Conformers (computed, gas phase, atoms numbered as in the SMILES, hydrogens last, machine-learned potential, ±0.004 eV)

## O=C(O)c1cccc2cc([N+](=O)[O-])[nH]c12

conformer,shape,ΔE (eV)
1,O1-C2-O3-H16 0°; O1-C2-C4-C5 -180°; C9-C10-N11-O12 179°; hydrogen bond N14-H···O1 2.21 Å,0.000
2,O1-C2-O3-H16 0°; O1-C2-C4-C5 1°; C9-C10-N11-O12 180°,0.071
3,O1-C2-O3-H16 -179°; O1-C2-C4-C5 -179°; C9-C10-N11-O12 -1°; hydrogen bond N14-H···O1 2.14 Å,0.254

## O=Cc1cc2cccc(C=O)c2[nH]1

conformer,shape,ΔE (eV)
1,O1-C2-C3-C4 180°; C8-C9-C10-O11 180°; hydrogen bond N13-H···O11 2.28 Å,0.000
2,O1-C2-C3-C4 0°; C8-C9-C10-O11 -180°; hydrogen bond N13-H···O11 2.22 Å,0.118
3,O1-C2-C3-C4 -180°; C8-C9-C10-O11 0°,0.230

## O=Cc1cc2cccc(CO)c2[nH]1

conformer,shape,ΔE (eV)
1,O1-C2-C3-C4 179°; C8-C9-C10-O11 -136°; C9-C10-O11-H21 60°,0.000
2,O1-C2-C3-C4 179°; C8-C9-C10-O11 -142°; C9-C10-O11-H21 -177°; hydrogen bond N13-H···O11 2.28 Å,0.043
3,O1-C2-C3-C4 1°; C8-C9-C10-O11 -138°; C9-C10-O11-H21 63°,0.143

## O=Cc1cccc2cc(Br)[nH]c12

conformer,shape,ΔE (eV)
1,O1-C2-C3-C4 180°; hydrogen bond N11-H···O1 2.24 Å,0.000
2,O1-C2-C3-C4 0°,0.279

18
O=Cc1cccc2cc(Br)[nH]c12 conformer 1, 0.000 eV
O -2.2734 -1.2951 -1.7173
C -2.2485 -0.1583 -1.2806
C -1.1491 0.3778 -0.4845
C -1.1643 1.6846 -0.0070
C -0.1047 2.1916 0.7542
C 0.9976 1.4043 1.0562
C 1.0466 0.0841 0.5933
C 1.9935 -0.9859 0.7132
C 1.4519 -2.0395 0.0351
Br 2.1282 -3.7526 -0.2143
N 0.2338 -1.7042 -0.5016
C -0.0335 -0.4074 -0.1713
H -3.0825 0.5363 -1.4749
H -2.0162 2.3131 -0.2329
H -0.1475 3.2100 1.1114
H 1.8096 1.8082 1.6451
H 2.9385 -0.9834 1.2255
H -0.3801 -2.2836 -1.0496

18
O=Cc1cccc2cc(Br)[nH]c12 conformer 2, 0.279 eV
O 3.2359 -0.5044 1.6313
C 2.0266 -0.4668 1.5928
C 1.2414 -0.1270 0.3969
C 1.8730 0.1905 -0.8020
C 1.1418 0.5161 -1.9469
C -0.2456 0.5327 -1.9277
C -0.9145 0.2187 -0.7413
C -2.3017 0.1406 -0.3824
C -2.3274 -0.2183 0.9297
Br -3.7782 -0.5060 2.0551
N -1.0517 -0.3694 1.4224
C -0.1597 -0.1074 0.4090
H 1.4440 -0.6988 2.5041
H 2.9536 0.1775 -0.8204
H 1.6666 0.7574 -2.8597
H -0.8038 0.7844 -2.8187
H -3.1582 0.3234 -1.0057
H -0.8420 -0.6433 2.3635

## O=Cc1cccc2cc(C3CC3)[nH]c12

conformer,shape,ΔE (eV)
1,O1-C2-C3-C4 -180°; C8-C9-C10-C11 -98°; hydrogen bond N13-H···O1 2.25 Å,0.000
2,O1-C2-C3-C4 180°; C8-C9-C10-C11 35°; hydrogen bond N13-H···O1 2.23 Å,0.022
3,O1-C2-C3-C4 1°; C8-C9-C10-C11 -25°,0.274
4,O1-C2-C3-C4 0°; C8-C9-C10-C11 -144°,0.298
5,O1-C2-C3-C4 0°; C8-C9-C10-C11 -35°,0.307

## O=Cc1cccc2cc(Cl)[nH]c12

conformer,shape,ΔE (eV)
1,O1-C2-C3-C4 180°; hydrogen bond N11-H···O1 2.24 Å,0.000
2,O1-C2-C3-C4 0°,0.281

18
O=Cc1cccc2cc(Cl)[nH]c12 conformer 1, 0.000 eV
O -1.9668 0.0167 -2.4346
C -2.2542 -0.1644 -1.2648
C -1.2760 -0.1556 -0.1819
C -1.6505 -0.3660 1.1419
C -0.7049 -0.3556 2.1734
C 0.6395 -0.1351 1.9071
C 1.0526 0.0783 0.5871
C 2.3176 0.3279 -0.0396
C 2.0538 0.4486 -1.3729
Cl 3.1241 0.7455 -2.6634
N 0.7136 0.2936 -1.6256
C 0.0819 0.0648 -0.4378
H -3.2993 -0.3485 -0.9658
H -2.6947 -0.5403 1.3677
H -1.0276 -0.5212 3.1907
H 1.3599 -0.1286 2.7135
H 3.2855 0.4078 0.4207
H 0.2455 0.3320 -2.5157

18
O=Cc1cccc2cc(Cl)[nH]c12 conformer 2, 0.281 eV
O -3.3177 -1.1543 1.0115
C -2.5441 -0.5120 0.3376
C -1.0837 -0.5204 0.5076
C -0.4861 -1.2941 1.4988
C 0.8999 -1.3141 1.6701
C 1.7318 -0.5614 0.8529
C 1.1671 0.2281 -0.1523
C 1.7199 1.1054 -1.1440
C 0.6586 1.5963 -1.8389
Cl 0.6216 2.6900 -3.1435
N -0.5246 1.0878 -1.3550
C -0.2380 0.2391 -0.3111
H -2.9320 0.1350 -0.4717
H -1.1312 -1.8824 2.1358
H 1.3284 -1.9253 2.4509
H 2.8037 -0.5837 0.9915
H 2.7534 1.3425 -1.3190
H -1.4272 1.3235 -1.7214